Calculated reaction enthalpies from bond strengths (gas phase, 298.15 K, bond dissociation enthalpies in kJ/mol, ±2 kJ/mol)

CC(=O)N1CC(S)CC1=O + Cl (hydrogen chloride) -> CCl (chloromethane) + O=CN1CC(S)CC1=O; broken C-C in CC(=O)N1CC(S)CC1=O 382.0, Cl-H in Cl (hydrogen chloride) 431.1; formed C-Cl in CCl (chloromethane) 349.7, C-H in O=CN1CC(S)CC1=O 406.8; ΔH 813.1 - 756.5 = 56.6 kJ/mol